Bonds broken and formed (calculated, gas phase, 298.15 K, bond dissociation enthalpies in kcal/mol, ±0.6 kcal/mol):

OCCCC=C=CC1CCC1 + BrBr -> OCCCC=C=CBr + BrC1CCC1
Broken: C-C in OCCCC=C=CC1CCC1 79.8, Br-Br in BrBr 46.0
Formed: C-Br in OCCCC=C=CBr 57.9, C-Br in BrC1CCC1 73.0
ΔH = 125.8 - 130.9 = -5.1 kcal/mol